Computed electron affinities of radicals (gas phase, 298.15 K, machine-learned potential, ±0.5 kcal/mol):

| radical | anion | electron affinity (kcal/mol) |
| --- | --- | --- |
| C=CCN=CC[S] | C=CCN=CC[S-] | 54.6 |
| [C]#CC1CN(C=O)CCO1 | [C-]#CC1CN(C=O)CCO1 | 79.9 |
| CP(C[N]C(=O)C1CCCCCC1)c1[nH]ncc1F | CP(C[N-]C(=O)C1CCCCCC1)c1[nH]ncc1F | 82.8 |
| CP(CNC(=O)[C]1CCCCCC1)c1[nH]ncc1F | CP(CNC(=O)[C-]1CCCCCC1)c1[nH]ncc1F | 45.5 |
| CP(CNC(=O)C1CCCCCC1)C1=C(F)C=N[N]1 | CP(CNC(=O)C1CCCCCC1)c1[n-]ncc1F | 86.0 |
| [C]#CCC=CNC(C)=O | [C-]#CCC=CNC(C)=O | 84.1 |
| C#CCC=C[N]C(C)=O | C#CCC=C[N-]C(C)=O | 60.1 |
| C#CCC=CNC([CH2])=O | C#CCC=CNC([CH2-])=O | 44.0 |
| [NH]C(=O)C1CCN(C(F)(F)F)C1 | [NH-]C(=O)C1CCN(C(F)(F)F)C1 | 75.6 |
| NC(=O)[C]1CCN(C(F)(F)F)C1 | NC(=O)[C-]1CCN(C(F)(F)F)C1 | 40.4 |
| CSc1cc([N]C(=O)C2CC(Cl)SCC2CO)ccc1C#N | CSc1cc([N-]C(=O)C2CC(Cl)SCC2CO)ccc1C#N | 88.6 |
| CSc1cc(NC(=O)[C]2CC(Cl)SCC2CO)ccc1C#N | CSc1cc(NC(=O)[C-]2CC(Cl)SCC2CO)ccc1C#N | 63.4 |
| [CH2]C(=O)C(O)C(O)C=O | [CH2-]C(=O)C(O)C(O)C=O | 60.1 |
| CC(=O)[C](O)C(O)C=O | CC(=O)[C-](O)C(O)C=O | 46.3 |
| CC(=O)C([O])C(O)C=O | CC(=O)C([O-])C(O)C=O | 77.6 |
| CC(=O)C(O)[C](O)C=O | CC(=O)C(O)[C-](O)C=O | 45.7 |
| CC(=O)C(O)C([O])C=O | CC(=O)C(O)C([O-])C=O | 75.0 |
| COc1ncc(C([O])=O)cn1 | COc1ncc(C(=O)[O-])cn1 | 91.9 |